## Fish of single atoms of Cl and Na, Na7Cl7, calculated

Start (Å):
Cl (5.19, 1.24, -0.02); Na (2.73, 2.41, 0.03); Na (0.54, 3.57, 0.01); Na (-1.63, 2.28, 0.05); Cl (-3.64, 0.57, 0.07); Na (-5.70, -1.20, -0.03); Na (-7.64, -2.78, 0.08); Cl (-7.59, 0.01, 0.11); Cl (-7.66, 2.65, -0.09); Na (-5.78, 1.36, -0.08); Cl (-1.65, -2.31, -0.03); Cl (0.43, -3.64, -0.11); Na (2.89, -2.28, 0.04); Cl (5.15, -1.28, -0.06)

Relaxed: Na7Cl7
Energy released: 1669 kJ/mol, ±2%


## Snake of single atoms of Si, Si12

Start (Å):
Si -0.01 -0.01 -0.06
Si 1.23 1.87 -0.03
Si 2.92 2.96 0.00
Si 4.70 1.65 0.03
Si 5.91 -0.30 0.02
Si 7.09 -2.19 -0.07
Si 9.03 -2.90 -0.06
Si 10.50 -1.33 -0.06
Si 11.78 0.68 -0.02
Si 12.91 2.44 -0.08
Si 14.97 2.72 0.04
Si 16.38 1.00 0.04

Relaxed: Si12
Energy released: 293 kcal/mol, ±2%


## Stick-man of single atoms of B and N, B7N11

Start (Å):
N 0.83 1.41 -0.05
B -0.76 1.49 -0.03
B -1.64 -0.07 -0.02
B -0.83 -1.46 -0.10
B 0.78 -1.50 0.02
N -0.00 -3.23 -0.08
B -0.08 -5.03 0.06
N 0.08 -6.49 0.08
N -3.77 -3.33 0.06
N -2.47 -3.33 -0.00
B 2.29 -3.30 0.00
N 3.91 -3.26 -0.04
N -2.73 -10.93 0.01
N -1.96 -9.70 0.03
B -1.28 -8.53 -0.07
N 1.19 -8.44 0.12
N 1.95 -9.78 -0.04
N 2.86 -10.95 -0.02

Relaxed: B7N9 and N2
Energy released: 34.5 eV, ±2%

Relaxed positions (Å):
N -1.79 -0.51 0.02
B -2.96 0.22 0.02
B -0.75 -1.23 0.03
B 0.63 -2.13 0.03
B 2.13 -2.64 0.04
N 0.99 -3.49 0.01
B 0.56 -4.83 -0.02
N 0.21 -6.03 -0.04
N -3.51 -4.50 0.17
N -2.54 -3.99 0.16
B 3.75 -2.75 0.05
N 5.07 -2.79 0.06
N -2.72 -7.92 -0.04
N -1.61 -7.66 -0.06
B -0.20 -7.37 -0.07
N 0.73 -8.47 -0.12
N 0.32 -9.64 -0.14
N 0.05 -10.73 -0.17

Heated to 2200 K, 1.5 ps at each temperature: B7N7 and 2 N2


## Tree of single atoms of Br and K, K4Br8

Start (Å):
Br (-0.09, 0.03, -0.04); K (-0.08, 3.39, 0.03); Br (0.02, 6.88, 0.02); Br (0.02, 10.20, -0.05); K (-0.07, 13.58, 0.07); K (0.10, 16.90, -0.08); K (-7.22, 7.14, -0.13); Br (-3.56, 6.14, 0.01); Br (3.56, 6.05, -0.02); Br (7.12, 7.20, -0.05); Br (-4.82, 13.26, -0.03); Br (4.82, 13.25, -0.06)

Relaxed: K4Br8
Energy released: 1292 kJ/mol, ±2%

Relaxed positions (Å):
Br (-3.84, 5.21, -0.27); K (-1.20, 3.96, 0.18); Br (0.62, 6.65, -0.47); Br (1.36, 6.79, -2.86); K (1.10, 9.81, -1.83); K (-0.22, 13.11, 0.40); K (-2.67, 7.93, 0.43); Br (-0.21, 6.41, 1.98); Br (1.95, 9.73, 2.98); Br (2.26, 11.10, 1.05); Br (-1.69, 10.66, -0.66); Br (2.34, 12.68, -1.27)